Calculated deprotonation enthalpies of COS(=O)(=O)c1cccc(CC(=O)O)c1 (gas phase, 298.15 K, ±0.03 eV)

{"ion_formed": "COS(=O)(=O)c1cccc(CC(=O)[O-])c1", "atom": "O", "deprotonation_enthalpy_ev": 14.287}
{"ion_formed": "COS(=O)(=O)c1cccc([CH-]C(=O)O)c1", "atom": "C", "deprotonation_enthalpy_ev": 14.751}